**Geometry (calculated, gas phase, Å, at the energy minimum)**

**CC(=O)O[C@@H](CCl)C[C@H]1CO1, C7H11ClO3**

Rotational constants (GHz): 1.262, 0.581, 0.462

22
CC(=O)O[C@@H](CCl)C[C@H]1CO1 C7H11ClO3
C 0.7651 -1.1560 3.4348
C 0.6555 -1.3536 1.9540
O 0.9715 -2.3475 1.3525
O 0.1425 -0.2555 1.3621
C -0.0149 -0.3178 -0.0641
C -1.2162 -1.1603 -0.4396
Cl -2.7578 -0.4308 0.0899
C -0.0769 1.1247 -0.5320
C -0.3341 1.2217 -2.0061
C 0.4484 2.1052 -2.8654
O 0.7007 0.6969 -2.8485
H 1.3762 -0.2813 3.6451
H 1.2032 -2.0393 3.8846
H -0.2247 -0.9749 3.8486
H 0.8563 -0.8149 -0.4927
H -1.2652 -1.2712 -1.5194
H -1.1477 -2.1404 0.0184
H -0.8668 1.6431 0.0121
H 0.8729 1.6013 -0.2909
H -1.3342 0.9611 -2.3365
H 0.0177 2.4783 -3.7850
H 1.2284 2.7111 -2.4220

**CC(=O)O[C@@H](CCl)CCO, C6H11ClO3**

Rotational constants (GHz): 1.312, 0.823, 0.596

21
CC(=O)O[C@@H](CCl)CCO C6H11ClO3
C 1.7267 -0.5322 -2.3287
C 0.6587 -0.7199 -1.2966
O -0.3190 -1.4170 -1.4294
O 0.9253 -0.0001 -0.1966
C 0.0564 -0.1697 0.9404
C 0.9518 -0.1812 2.1555
Cl 2.0309 -1.5985 2.1539
C -0.9463 0.9679 1.0043
C -1.8948 0.9965 -0.1867
O -2.6601 -0.1839 -0.2908
H 2.6922 -0.7992 -1.9053
H 1.7698 0.5162 -2.6172
H 1.5069 -1.1474 -3.1929
H -0.4560 -1.1254 0.8456
H 1.5819 0.7036 2.1789
H 0.3535 -0.2318 3.0602
H -1.5364 0.8484 1.9148
H -0.4108 1.9186 1.0692
H -1.3357 1.1829 -1.1085
H -2.5963 1.8196 -0.0619
H -2.0985 -0.8473 -0.7082